Bonds broken and formed (computed, gas phase, 298.15 K, bond dissociation enthalpies in kcal/mol, machine-learned potential, ±0.6 kcal/mol)

CN(C)c1cc(CN)ccn1 + chlorine (ClCl) → hydrogen chloride (Cl) + CN(C)c1cc(C(N)Cl)ccn1; broken H-C in CN(C)c1cc(CN)ccn1 80.2, Cl-Cl in chlorine (ClCl) 57.8; formed H-Cl in hydrogen chloride (Cl) 103.0, C-Cl in CN(C)c1cc(C(N)Cl)ccn1 68.6; ΔH 138.0 - 171.6 = -33.6 kcal/mol